Isomers (computed, gas phase, 298.15 K)

C7H12O3 (±0.5 kcal/mol)

{"isomer": "COCC/C(O)=C/[C@@H]1CO1", "enthalpy_above_the_lowest_of_these_kcal_per_mol": 47.0}
{"isomer": "COC(=O)[C@@H]1O[C@H]1C(C)C", "enthalpy_above_the_lowest_of_these_kcal_per_mol": 17.8}
{"isomer": "CC(C)[C@@H]1OCO[C@H]1C=O", "enthalpy_above_the_lowest_of_these_kcal_per_mol": 17.4}
{"isomer": "O=C(CO)OCC1CCC1", "enthalpy_above_the_lowest_of_these_kcal_per_mol": 13.2}
{"isomer": "CC(=O)[C@@H]1CO[C@@H](CO)C1", "enthalpy_above_the_lowest_of_these_kcal_per_mol": 8.0}
{"isomer": "C=CC[C@@H](CCO)C(=O)O", "enthalpy_above_the_lowest_of_these_kcal_per_mol": 0.0}

C12H15N5O3 (±0.9 kcal/mol)

{"isomer": "COC[C@@H](C1CC1)n1cnnc1CC(=O)c1cnno1", "enthalpy_above_the_lowest_of_these_kcal_per_mol": 59.9}
{"isomer": "O/N=C/N1CNCC[C@@H]1[C@@H](O)c1ccc2conc2n1", "enthalpy_above_the_lowest_of_these_kcal_per_mol": 53.6}
{"isomer": "Cc1cncc(NC[C@@H](O)c2cn(C)cc2[N+](=O)[O-])n1", "enthalpy_above_the_lowest_of_these_kcal_per_mol": 38.0}
{"isomer": "CN(C)c1nnc(OCC2(C(=O)O)CCC2)c(C#N)n1", "enthalpy_above_the_lowest_of_these_kcal_per_mol": 17.8}
{"isomer": "O=C(O[C@H]1CC[C@H](NO)CC1)c1cc2nn[nH]c2cn1", "enthalpy_above_the_lowest_of_these_kcal_per_mol": 17.0}
{"isomer": "CN[C@@H](COC(=O)c1cnco1)[C@H]1CNc2c[nH]nc21", "enthalpy_above_the_lowest_of_these_kcal_per_mol": 9.4}
{"isomer": "O=CNC(=O)[C@@H]1CCN[C@H](C(=O)Cc2ccnnn2)C1", "enthalpy_above_the_lowest_of_these_kcal_per_mol": 5.8}
{"isomer": "CNc1cc(O)c(/C(=C/n2cncn2)OCCO)cn1", "enthalpy_above_the_lowest_of_these_kcal_per_mol": 0.0}

C4H9BrN2O2S (±0.2 kcal/mol)

{"isomer": "C[S@@](=O)[C@@H](N)C(=O)NCBr", "enthalpy_above_the_lowest_of_these_kcal_per_mol": 2.5}
{"isomer": "C[S@@](=O)[C@H](N)C(=O)NCBr", "enthalpy_above_the_lowest_of_these_kcal_per_mol": 0.0}

C4H9FSi (±0.16 kcal/mol)

{"isomer": "C/C([SiH3])=C/CF", "enthalpy_above_the_lowest_of_these_kcal_per_mol": 0.0}
{"isomer": "C/C([SiH3])=C\\CF", "enthalpy_above_the_lowest_of_these_kcal_per_mol": 0.0}

C6H8O3 (±0.19 kcal/mol)

{"isomer": "C=C(O)/C=C\\OC(C)=O", "enthalpy_above_the_lowest_of_these_kcal_per_mol": 0.3}
{"isomer": "C=C(O)/C=C/OC(C)=O", "enthalpy_above_the_lowest_of_these_kcal_per_mol": 0.0}

C13H11N3O4 (±0.9 kcal/mol)

{"isomer": "O=C(O)[C@@H](C(=O)c1ccccc1)c1nccnc1NO", "enthalpy_above_the_lowest_of_these_kcal_per_mol": 45.7}
{"isomer": "COC(=O)c1ccc(C(=O)Nc2cnccn2)cc1O", "enthalpy_above_the_lowest_of_these_kcal_per_mol": 0.0}

C5H8O2 (±0.17 kcal/mol)

{"isomer": "CO/C=C\\CC=O", "enthalpy_above_the_lowest_of_these_kcal_per_mol": 0.8}
{"isomer": "CO/C=C/CC=O", "enthalpy_above_the_lowest_of_these_kcal_per_mol": 0.0}

C5H11NO2Si (±0.19 kcal/mol)

{"isomer": "CN(/C=C\\C(=O)O)C[SiH3]", "enthalpy_above_the_lowest_of_these_kcal_per_mol": 4.0}
{"isomer": "CN(/C=C/C(=O)O)C[SiH3]", "enthalpy_above_the_lowest_of_these_kcal_per_mol": 0.0}